## Bond dissociation enthalpies (computed, gas phase, 298.15 K, some bonds left out, machine-learned potential, ±0.02 eV)

### CC(=O)CC(N)(O)CF

| bond | radicals formed | bond dissociation enthalpy (eV) |
| --- | --- | --- |
| C-F | [CH2]C(N)(O)CC(C)=O + [F] | 4.907 |
| O-H | CC(=O)CC(N)([O])CF + [H] | 4.748 |
| N-H | CC(=O)CC([NH])(O)CF + [H] | 4.483 |
| C-H | CC(=O)CC(N)(O)[CH]F + [H] | 4.401 |
| C-H | [CH2]C(=O)CC(N)(O)CF + [H] | 4.184 |
| C-H | CC(=O)[CH]C(N)(O)CF + [H] | 4.119 |
| C-O | CC(=O)C[C](N)CF + [OH] | 4.100 |
| C-C | CC(=O)C[C](N)O + [CH2]F | 3.781 |
| C-C | [CH3] + NC(O)(CF)C[C]=O | 3.756 |
| C-N | CC(=O)C[C](O)CF + [NH2] | 3.749 |
| C-C | C[C]=O + [CH2]C(N)(O)CF | 3.711 |
| C-C | [CH2]C(C)=O + N[C](O)CF | 3.554 |

### OB(O)C1CCC1c1ccc(F)cc1

| bond | radicals formed | bond dissociation enthalpy (eV) |
| --- | --- | --- |
| B-O | [OH] + O[B]C1CCC1c1ccc(F)cc1 | 6.455 |
| C-F | OB(O)C1CCC1c1cc[c]cc1 + [F] | 5.493 |
| C-H | OB(O)C1CCC1c1c[c]c(F)cc1 + [H] | 5.024 |
| C-H | OB(O)C1CCC1c1[c]cc(F)cc1 + [H] | 4.864 |
| O-H | [O]B(O)C1CCC1c1ccc(F)cc1 + [H] | 4.860 |
| C-C | OB(O)C1[CH]CC1 + Fc1cc[c]cc1 | 4.506 |
| C-B | O[B]O + Fc1ccc(C2[CH]CC2)cc1 | 4.434 |
| C-H | OB(O)C1C[CH]C1c1ccc(F)cc1 + [H] | 4.321 |
| C-H | OB(O)C1[CH]CC1c1ccc(F)cc1 + [H] | 4.314 |
| C-H | OB(O)[C]1CCC1c1ccc(F)cc1 + [H] | 3.938 |
| C-H | OB(O)C1CC[C]1c1ccc(F)cc1 + [H] | 3.674 |

### NC(=O)c1cnccc1O

| bond | radicals formed | bond dissociation enthalpy (eV) |
| --- | --- | --- |
| C-O | NC(=O)c1[c]ccnc1 + [OH] | 5.157 |
| C-H | NC(=O)c1cnc[c]c1O + [H] | 5.017 |
| N-H | [NH]C(=O)c1cnccc1O + [H] | 4.900 |
| C-C | N[C]=O + Oc1[c]cncc1 | 4.718 |
| C-H | NC(=O)c1cn[c]cc1O + [H] | 4.691 |
| C-H | NC(=O)c1[c]nccc1O + [H] | 4.499 |
| C-N | [NH2] + O=[C]c1cnccc1O | 4.415 |
| O-H | NC(=O)c1cnccc1[O] + [H] | 4.298 |

### CC(=O)Nc1cccc2c1nnn2C(C)(C)C

| bond | radicals formed | bond dissociation enthalpy (eV) |
| --- | --- | --- |
| C-N | CC([NH])=O + CC(C)(C)n1nnc2[c]cccc21 | 4.992 |
| C-H | CC(=O)Nc1[c]ccc2c1nnn2C(C)(C)C + [H] | 4.966 |
| C-H | CC(=O)Nc1cc[c]c2c1nnn2C(C)(C)C + [H] | 4.923 |
| C-H | CC(=O)Nc1c[c]cc2c1nnn2C(C)(C)C + [H] | 4.884 |
| C-H | [CH2]C(C)(C)n1nnc2c(NC(C)=O)cccc21 + [H] | 4.438 |
| N-H | CC(=O)[N]c1cccc2c1nnn2C(C)(C)C + [H] | 4.336 |
| C-H | [CH2]C(=O)Nc1cccc2c1nnn2C(C)(C)C + [H] | 4.239 |
| C-C | [CH3] + CC(C)(C)n1nnc2c(N[C]=O)cccc21 | 3.850 |
| C-N | CC(=O)Nc1cccc2c1N=N[N]2 + C[C](C)C | 3.733 |
| C-N | C[C]=O + CC(C)(C)n1nnc2c([NH])cccc21 | 3.618 |